**Conformers, computed (gas phase, atoms numbered as in the SMILES, hydrogens last, ±0.4 kJ/mol)**

N[C@@H](/N=N/c1cccc2ccccc12)[C@@H]1CCSC1:

conformer  shape                                                                       ΔE (kJ/mol)
1          H20-N1-C2-N3 -57°; N1-C2-N3-N4 -118°; N3-N4-C5-C6 -21°; N1-C2-C15-C16 179°  0.00
2          H20-N1-C2-N3 62°; N1-C2-N3-N4 -120°; N3-N4-C5-C6 18°; N1-C2-C15-C16 180°    0.14
3          H20-N1-C2-N3 -56°; N1-C2-N3-N4 11°; N3-N4-C5-C6 -21°; N1-C2-C15-C16 178°    4.22
4          H20-N1-C2-N3 -54°; N1-C2-N3-N4 -107°; N3-N4-C5-C6 30°; N1-C2-C15-C16 -59°   5.07
5          H20-N1-C2-N3 -70°; N1-C2-N3-N4 2°; N3-N4-C5-C6 -16°; N1-C2-C15-C16 60°      5.88

N[C@@H](/N=N/c1cccc2ccccc12)[C@H]1CCSC1:

conformer  shape                                                                     ΔE (kJ/mol)
1          H20-N1-C2-N3 62°; N1-C2-N3-N4 -120°; N3-N4-C5-C6 -30°; N1-C2-C15-C16 59°  0.00
2          H20-N1-C2-N3 -56°; N1-C2-N3-N4 -121°; N3-N4-C5-C6 21°; N1-C2-C15-C16 65°  0.10
3          H20-N1-C2-N3 68°; N1-C2-N3-N4 -120°; N3-N4-C5-C6 25°; N1-C2-C15-C16 -53°  4.29
4          H20-N1-C2-N3 68°; N1-C2-N3-N4 25°; N3-N4-C5-C6 29°; N1-C2-C15-C16 172°    9.36

N[C@@H](NC(=O)N1CCC[C@H]2CNC[C@@H]21)c1cnoc1:

conformer  shape                                                                                                                     ΔE (kJ/mol)
1          H20-N1-C2-N3 65°; N1-C2-N3-C4 -170°; C2-N3-C4-O5 11°; N3-C4-N6-C7 -174°; N1-C2-C15-C16 -26°                               0.00
2          H20-N1-C2-N3 -62°; N1-C2-N3-C4 -61°; C2-N3-C4-O5 -7°; N3-C4-N6-C7 43°; N1-C2-C15-C16 -57°                                 2.67
3          H20-N1-C2-N3 -64°; N1-C2-N3-C4 62°; C2-N3-C4-O5 -9°; N3-C4-N6-C7 41°; N1-C2-C15-C16 105°; hydrogen bond N1-H···O5 2.29 Å  6.04
4          H20-N1-C2-N3 66°; N1-C2-N3-C4 -65°; C2-N3-C4-O5 -8°; N3-C4-N6-C7 -166°; N1-C2-C15-C16 -35°                                6.32
5          H20-N1-C2-N3 -59°; N1-C2-N3-C4 -154°; C2-N3-C4-O5 -12°; N3-C4-N6-C7 44°; N1-C2-C15-C16 21°                                7.13

N[C@@H](NC(=O)N1CCC[C@H]2CNC[C@H]21)c1cnoc1:

conformer  shape                                                                                                                       ΔE (kJ/mol)
1          H20-N1-C2-N3 65°; N1-C2-N3-C4 -67°; C2-N3-C4-O5 -9°; N3-C4-N6-C7 22°; N1-C2-C15-C16 166°                                    0.00
2          H20-N1-C2-N3 62°; N1-C2-N3-C4 -167°; C2-N3-C4-O5 11°; N3-C4-N6-C7 7°; N1-C2-C15-C16 165°                                    1.74
3          H20-N1-C2-N3 62°; N1-C2-N3-C4 -166°; C2-N3-C4-O5 14°; N3-C4-N6-C7 -170°; N1-C2-C15-C16 167°                                 5.08
4          H20-N1-C2-N3 54°; N1-C2-N3-C4 64°; C2-N3-C4-O5 -12°; N3-C4-N6-C7 -171°; N1-C2-C15-C16 117°; hydrogen bond N1-H···O5 2.26 Å  12.21
5          H20-N1-C2-N3 164°; N1-C2-N3-C4 -157°; C2-N3-C4-O5 -8°; N3-C4-N6-C7 -169°; N1-C2-C15-C16 -19°                                12.92

N[C@@H](NC(=O)N[C@H]1CCNCCCS1)c1ccccc1:

conformer  shape                                                                                        ΔE (kJ/mol)
1          H21-N1-C2-N3 62°; N1-C2-N3-C4 -65°; C2-N3-C4-O5 -10°; N3-C4-N6-C7 21°; C4-N6-C7-C8 155°      0.00
2          H21-N1-C2-N3 60°; N1-C2-N3-C4 -63°; C2-N3-C4-O5 -9°; N3-C4-N6-C7 21°; C4-N6-C7-C8 155°       5.56
3          H21-N1-C2-N3 -175°; N1-C2-N3-C4 -65°; C2-N3-C4-O5 -11°; N3-C4-N6-C7 171°; C4-N6-C7-C8 79°    6.62
4          H21-N1-C2-N3 60°; N1-C2-N3-C4 -62°; C2-N3-C4-O5 -10°; N3-C4-N6-C7 168°; C4-N6-C7-C8 83°      6.79
5          H21-N1-C2-N3 -176°; N1-C2-N3-C4 -159°; C2-N3-C4-O5 12°; N3-C4-N6-C7 -169°; C4-N6-C7-C8 -67°  17.38

N[C@@H](N[C@@]1(O)CCCNCC1)c1cnoc1:

conformer  shape                                                                                                                         ΔE (kJ/mol)
1          H17-N1-C2-N3 -75°; N1-C2-N3-C4 -53°; C2-N3-C4-O5 66°; N3-C4-O5-H21 -50°; N1-C2-C12-C13 -173°; hydrogen bond O5-H···N1 2.00 Å  0.00
2          H17-N1-C2-N3 -69°; N1-C2-N3-C4 -62°; C2-N3-C4-O5 76°; N3-C4-O5-H21 -50°; N1-C2-C12-C13 90°; hydrogen bond O5-H···N1 2.02 Å    4.49
3          H17-N1-C2-N3 165°; N1-C2-N3-C4 -54°; C2-N3-C4-O5 66°; N3-C4-O5-H21 -51°; N1-C2-C12-C13 30°; hydrogen bond O5-H···N1 1.99 Å    4.84
4          H17-N1-C2-N3 55°; N1-C2-N3-C4 -68°; C2-N3-C4-O5 54°; N3-C4-O5-H21 69°; N1-C2-C12-C13 -162°                                    8.84
5          H17-N1-C2-N3 -79°; N1-C2-N3-C4 -137°; C2-N3-C4-O5 47°; N3-C4-O5-H21 68°; N1-C2-C12-C13 93°                                    11.46